**Calculated binding of pairs of molecules (gas phase, best geometry found, against the relaxed molecules far apart, ±0.4 kJ/mol)**

pair: energy gained on contact (kJ/mol); closest contact
- O=C=CCCl with water, O: 22; H···O 2.43 Å